Conformers (computed, gas phase, atoms numbered as in the SMILES, hydrogens last, machine-learned potential, ±0.4 kJ/mol)

**C=C[C@H]1C(=O)OC[C@H]1[S@@](C)=O**

conformer: shape, ΔE (kJ/mol)
1: C1-C2-C3-C4 127°; C7-C8-S9-C10 -158°, 0.0
2: C1-C2-C3-C4 118°; C7-C8-S9-C10 -73°, 2.9
3: C1-C2-C3-C4 -16°; C7-C8-S9-C10 -158°, 3.6
4: C1-C2-C3-C4 -2°; C7-C8-S9-C10 -173°, 3.7
5: C1-C2-C3-C4 20°; C7-C8-S9-C10 69°, 7.8

**C=C[C@H]1C(=O)OC[C@H]1c1ccc(C(F)(F)F)cc1**

1: C1-C2-C3-C4 126°; C7-C8-C9-C10 -146°; C11-C12-C13-F14 154°, 0.0
2: C1-C2-C3-C4 -1°; C7-C8-C9-C10 -139°; C11-C12-C13-F14 -48°, 3.3
3: C1-C2-C3-C4 -148°; C7-C8-C9-C10 -108°; C11-C12-C13-F14 88°, 4.0
4: C1-C2-C3-C4 116°; C7-C8-C9-C10 177°; C11-C12-C13-F14 -61°, 7.8
5: C1-C2-C3-C4 -111°; C7-C8-C9-C10 -18°; C11-C12-C13-F14 -83°, 12.1

**C=C[C@H]1C(=O)OC[C@H]1c1cccs1**

1: C1-C2-C3-C4 121°; C7-C8-C9-C10 36°, 0.0
2: C1-C2-C3-C4 -1°; C7-C8-C9-C10 31°, 1.6
3: C1-C2-C3-C4 -154°; C7-C8-C9-C10 -122°, 5.0
4: C1-C2-C3-C4 119°; C7-C8-C9-C10 28°, 5.3
5: C1-C2-C3-C4 -113°; C7-C8-C9-C10 -10°, 11.4

**C=C[C@H]1COC(=O)[C@H]1C(=C)C**

1: C1-C2-C3-C4 119°; C6-C8-C9-C10 25°, 0.0
2: C1-C2-C3-C4 122°; C6-C8-C9-C10 8°, 2.0
3: C1-C2-C3-C4 10°; C6-C8-C9-C10 -126°, 4.7
4: C1-C2-C3-C4 -6°; C6-C8-C9-C10 23°, 6.3
5: C1-C2-C3-C4 115°; C6-C8-C9-C10 85°, 9.7

**C=C[C@H]1COC(=O)[C@H]1C(=O)OC**

1: C1-C2-C3-C4 122°; C6-C8-C9-O10 65°; C8-C9-O11-C12 178°, 0.0
2: C1-C2-C3-C4 119°; C6-C8-C9-O10 -134°; C8-C9-O11-C12 -180°, 3.0
3: C1-C2-C3-C4 -6°; C6-C8-C9-O10 41°; C8-C9-O11-C12 -177°, 4.7
4: C1-C2-C3-C4 5°; C6-C8-C9-O10 -142°; C8-C9-O11-C12 177°, 5.2
5: C1-C2-C3-C4 -145°; C6-C8-C9-O10 57°; C8-C9-O11-C12 179°, 7.2

**C=C[C@H]1COC(=O)[C@@H]1C(=O)OC**

1: C1-C2-C3-C4 124°; C6-C8-C9-O10 -84°; C8-C9-O11-C12 -175°, 0.0
2: C1-C2-C3-C4 120°; C6-C8-C9-O10 117°; C8-C9-O11-C12 177°, 4.0
3: C1-C2-C3-C4 125°; C6-C8-C9-O10 -88°; C8-C9-O11-C12 -176°, 4.4
4: C1-C2-C3-C4 5°; C6-C8-C9-O10 -89°; C8-C9-O11-C12 -175°, 4.7
5: C1-C2-C3-C4 125°; C6-C8-C9-O10 129°; C8-C9-O11-C12 179°, 8.9